# Geometry (calculated, gas phase, Å, at the energy minimum)

19
C5H9O4P
H -1.205 -1.301 1.595
C -0.521 -0.878 0.857
C -0.776 0.602 0.766
O 0.034 1.460 1.013
H 1.197 -2.582 1.049
O -2.030 0.858 0.372
H -3.381 2.294 -0.041
H -0.772 -1.332 -0.101
C 2.187 -0.632 -0.059
O 1.948 -2.229 -1.841
H 0.504 -0.750 -2.751
C 1.672 -1.163 -1.356
C -2.340 2.252 0.258
H 2.169 0.454 -0.043
H 3.203 -0.992 0.085
H -1.704 2.718 -0.490
P 1.212 -1.216 1.412
H -2.192 2.750 1.213
O 0.794 -0.313 -1.939

Structure: COC(=O)C[P@H]CC(=O)O

20
C7H12O
C 0.391 -0.436 1.944
C -0.618 0.237 -2.240
C 1.472 -0.648 0.909
C 0.870 -0.787 -0.491
H -0.065 1.613 1.682
H -1.259 1.080 -2.494
O 0.314 -1.105 2.952
H -1.813 1.331 -0.033
H 0.175 0.177 -2.985
H 0.291 -1.713 -0.547
H -1.381 0.657 2.374
H 2.126 0.229 0.931
H -1.216 -0.673 -2.314
H 2.060 -1.518 1.193
H -1.768 -0.413 0.159
H 1.670 -0.871 -1.228
C -0.598 0.659 1.619
C -1.155 0.493 0.203
H 0.550 1.304 -0.797
C -0.046 0.383 -0.838

Structure: CC1CCC(=O)CC1

24
C11H12O
H 3.283 2.638 -0.853
C 1.698 0.338 -0.807
C 2.548 0.989 0.253
C -0.151 -1.375 -0.736
H -1.769 -2.774 -0.642
C -3.440 -1.604 1.156
C -2.103 -1.114 0.676
H -2.110 0.657 1.882
H 3.865 2.496 0.891
H -3.459 -2.691 1.220
H -3.677 -1.199 2.138
H 2.248 -0.490 -1.259
C 3.263 2.101 0.086
C 0.386 -0.179 -0.261
O 1.768 1.210 -3.055
H -4.232 -1.300 0.471
C -1.566 0.083 1.143
C 1.386 1.322 -1.918
H 0.064 1.475 1.070
H 2.563 0.483 1.211
C -0.338 0.547 0.683
H 0.752 2.173 -1.608
H 0.397 -1.950 -1.471
C -1.375 -1.837 -0.270

Structure: C=C[C@H](C=O)c1ccc(C)cc1

38
C15H18N2O2S
C -0.245 1.881 -3.965
H -1.283 -1.844 -1.182
H 2.439 -0.465 2.997
C -0.597 -0.446 -3.635
H 2.306 -1.505 1.571
C -2.204 -1.972 3.542
C 2.068 -0.523 1.975
H 1.556 1.169 -0.171
C -0.172 -1.357 2.705
H -0.006 1.912 0.156
N -0.185 3.055 -4.615
C 0.397 3.368 -2.443
H 0.238 -2.378 -1.910
C 0.273 -1.497 4.159
H -1.068 -0.205 0.544
C -0.232 -0.317 -2.257
H 2.609 0.217 1.389
C 0.114 0.894 -1.720
C -0.246 -1.550 -1.393
H 0.330 0.679 2.411
H -0.050 -2.321 2.195
C 0.477 1.027 -0.268
H 0.323 4.879 -3.911
O 0.456 -1.377 -0.180
H -2.328 -2.916 3.008
C 0.113 2.015 -2.593
O -1.556 -1.025 2.745
C 0.028 -0.205 0.502
N 0.203 3.913 -3.662
H 0.709 3.961 -1.602
S -1.139 -2.254 5.013
H 1.145 -2.138 4.253
C 0.563 -0.276 1.929
H -3.167 -1.573 3.845
H -0.864 -1.430 -4.001
H 0.485 -0.521 4.594
H -0.879 0.510 -5.533
C -0.610 0.617 -4.492

Structure: C[C@H]([C@H]1CSCO1)[C@H]1Cc2c(ccc3n[nH]cc23)CO1

38
C15H18N2O2S
H -0.949 0.215 -1.631
H -5.350 -2.921 -1.481
C 2.957 0.706 -0.258
H 0.856 -0.671 0.655
H 2.090 -1.664 -1.467
C 5.145 1.320 -0.536
C -0.728 -0.428 -0.773
H 3.257 -0.193 0.303
C -1.868 0.208 1.367
H 5.644 0.418 -0.174
H 1.054 -0.877 -2.659
S 4.676 2.359 0.904
C -4.117 -0.529 2.001
C 1.908 -0.729 -2.002
H 2.507 1.634 1.661
C 1.668 0.414 -1.019
H 2.370 2.722 0.271
H 2.779 -0.518 -2.616
C -1.898 -0.453 0.169
C 0.520 0.089 -0.069
C -0.651 1.009 1.743
H 1.394 1.319 -1.569
H -0.946 1.979 2.142
C -2.971 0.162 2.276
H -0.554 -1.434 -1.158
C -3.503 -1.936 -1.229
N -5.202 -1.940 0.277
O 3.966 1.002 -1.217
C -4.181 -1.211 0.760
O 0.185 1.275 0.637
N -4.748 -2.351 -0.914
H 5.795 1.870 -1.208
H -4.950 -0.555 2.688
H -3.038 -2.202 -2.161
C -3.083 -1.172 -0.145
H -2.887 0.705 3.210
H -0.080 0.484 2.522
C 2.932 1.896 0.698

Structure: C[C@H]([C@@H]1CSCO1)[C@@H]1Cc2c(ccc3n[nH]cc23)CO1

35
C14H16N2O2S
C -2.911 0.215 4.453
S 2.616 -0.020 0.621
C -0.241 0.251 3.987
C -0.606 -2.144 -3.224
C -0.687 0.527 -1.912
H -0.099 -1.140 -0.607
H -3.972 0.208 4.666
C -2.473 -0.005 3.152
N -2.106 0.440 5.493
C 0.216 0.271 -3.129
H 3.669 1.446 -1.038
H 0.949 -1.381 -4.374
C -0.151 -0.050 -0.590
C 1.253 0.505 -0.487
H -0.173 0.887 -3.944
C -1.106 0.020 2.931
H -0.149 0.632 6.095
O -0.528 -0.253 1.705
N 1.597 0.754 -2.874
H -0.793 1.604 -1.786
H -3.174 -0.177 2.352
H 0.827 0.267 3.826
C -0.794 0.452 5.245
H 2.004 -1.009 -1.756
H 1.208 1.597 -0.453
C 2.078 0.085 -1.684
H 2.173 0.527 -3.678
H -1.685 0.139 -2.116
H -1.373 -2.000 -2.476
H -0.529 -3.129 -3.660
C 0.206 -1.162 -3.611
O -1.923 1.125 0.564
C 3.413 0.389 -1.006
C -1.003 0.359 0.580
H 4.265 -0.233 -1.264

Structure: C=C[C@H]1C[C@H](C(=O)Oc2ccncc2)[C@H]2SC[C@@H]2N1